Computed positions (bohr) and forces (hartree/bohr, ±0.00018), one bond to hydrogen stretched or pressed. Atoms in the order of the SMILES, hydrogens last

molecule,bond,relaxed length (bohr),length (bohr),"force on H, away from its neighbour (hartree/bohr)",energy above the relaxed shape (hartree)
O=[N+]([O-])C[C@@H](O)c1ccc(C(F)(F)F)cc1,O6–H20,1.821,2.366,-0.1110,0.0419

## O=[N+]([O-])C[C@@H](O)c1ccc(C(F)(F)F)cc1

atom,x (bohr),y (bohr),z (bohr),Fx (hartree/bohr),Fy (hartree/bohr),Fz (hartree/bohr)
O1,-3.301,8.304,-1.551,0.0016,-0.0001,-0.0020
N2,-1.602,6.946,-2.287,-0.0017,-0.0026,0.0048
O3,-0.245,7.390,-4.112,0.0007,0.0048,-0.0046
C4,-1.131,4.572,-0.812,-0.0009,-0.0014,0.0002
C5,0.376,2.625,-2.303,0.0017,0.0070,-0.0050
O6,2.883,3.423,-2.680,0.0018,0.0847,-0.0566
C7,0.383,0.186,-0.831,0.0011,-0.0005,0.0011
C8,-1.783,-1.319,-0.799,0.0000,0.0000,-0.0001
C9,-1.847,-3.526,0.606,0.0001,0.0001,0.0000
C10,0.273,-4.244,1.990,-0.0007,-0.0007,0.0000
C11,0.185,-6.673,3.449,0.0006,0.0000,-0.0002
F12,-1.950,-6.875,4.792,0.0001,0.0000,0.0000
F13,2.115,-6.893,5.060,-0.0005,0.0000,-0.0002
F14,0.266,-8.684,1.910,0.0000,0.0002,0.0002
C15,2.441,-2.773,1.957,0.0005,0.0008,0.0001
C16,2.494,-0.551,0.549,-0.0004,-0.0003,-0.0002
H17,-2.989,3.891,-0.266,0.0000,0.0007,0.0000
H18,-0.092,5.155,0.864,0.0003,0.0001,-0.0001
H19,-0.568,2.309,-4.117,-0.0011,-0.0005,0.0002
H20,2.758,5.397,-3.979,-0.0032,-0.0923,0.0623
H21,-3.423,-0.770,-1.892,0.0000,0.0000,0.0000
H22,-3.525,-4.690,0.628,0.0000,0.0000,0.0000
H23,4.081,-3.346,3.028,-0.0001,-0.0001,-0.0001
H24,4.175,0.601,0.496,0.0001,0.0002,0.0000